## Reaction energies (computed, isolated molecules, 298.15 K, machine-learned potential, ±0.7 kcal/mol)

reaction: reaction enthalpy (kcal/mol), ΔG (kcal/mol), log10 K
- COC(=O)CC=NC[N+](=O)[O-] + O → CO + O=C(O)CC=NC[N+](=O)[O-]: 5.2, 3.9, -2.9
- COC(=O)CC=NC[N+](=O)[O-] + C → CC=NC[N+](=O)[O-] + COC(C)=O: 0.6, -2.3, 1.7
- COC(=O)CC=NC[N+](=O)[O-] + C → CCC=NC[N+](=O)[O-] + COC=O: 7.7, 5.7, -4.2
- COC(=O)CC=NC[N+](=O)[O-] + ClCl → O=C(CC=NC[N+](=O)[O-])OCCl + Cl: -27.7, -26.8, 19.6
- COC(=O)CN=CCBr + Cl → COC(=O)CN=CCCl + Br: 2.6, 2.5, -1.9
- COC(=O)CN=CCBr + C → CBr + CC=NCC(=O)OC: 2.2, 0.7, -0.5
- COC(=O)CN=CCBr + C → C=NCC(=O)OC + CCBr: 6.9, 4.7, -3.4
- COC(=O)CN=CCBr + O → CO + O=C(O)CN=CCBr: 4.8, 3.8, -2.8
- COC(=O)CN=CCC(=O)O + O → CO + O=C(O)CC=NCC(=O)O: 5.2, 3.6, -2.6
- COC(=O)CN=CCC(=O)O + ClCl → COC(=O)CN=CC(Cl)C(=O)O + Cl: -22.8, -22.1, 16.2
- COC(=O)CN=CCC(=O)O + [H][H] → COC(=O)CNCCC(=O)O: -22.1, -14.0, 10.2
- COC(=O)CN=CCC(=O)O + ClCl → COC(=O)C(Cl)N=CCC(=O)O + Cl: -27.4, -27.2, 19.9
- COC(=O)CN=CCC(C)(C)C + ClCl → CC(C)(C)CC=NCC(=O)OCCl + Cl: -28.2, -27.3, 20.0
- COC(=O)CN=CCC(C)(C)C + O → CC(C)(C)CC=NCC(=O)O + CO: 4.3, 3.2, -2.3
- COC(=O)CN=CCC(C)(C)C + C → CC + COC(=O)CN=CCC(C)C: 4.9, 3.4, -2.5
- COC(=O)CN=CCC(C)(C)C + [H][H] → COC(=O)CNCCC(C)(C)C: -19.6, -10.7, 7.9
- COC(=O)CN=CCC(F)(F)F + O → CO + O=C(O)CN=CCC(F)(F)F: 5.2, 4.2, -3.1
- COC(=O)CN=CCC(F)(F)F + ClCl → COC(=O)C(Cl)N=CCC(F)(F)F + Cl: -28.4, -27.6, 20.2
- COC(=O)CN=CCC(F)(F)F + C → CCN=CCC(F)(F)F + COC=O: 6.1, 3.9, -2.9
- COC(=O)CN=CCC(F)(F)F + [H][H] → COC(=O)CNCCC(F)(F)F: -23.9, -14.8, 10.9
- COC(=O)CN=CCC=O + CO → COC(=O)CN=CCC(O)OC: -14.6, -1.0, 0.7
- COC(=O)CN=CCC=O + CN → CN=CCC=NCC(=O)OC + O: -3.3, -1.0, 0.7
- COC(=O)CN=CCC=O + [H][H] → COC(=O)CNCCC=O: -23.1, -13.7, 10.0
- COC(=O)CN=CCC=O + O → CO + O=CCC=NCC(=O)O: 4.5, 3.5, -2.6
- COC(=O)CN=CCCN + C → CCC=NCC(=O)OC + CN: 6.2, 3.8, -2.8
- COC(=O)CN=CCCN + ClCl → COC(=O)CN=CC(Cl)CN + Cl: -29.1, -28.1, 20.6
- COC(=O)CN=CCCN + [H][H] → COC(=O)CNCCCN: -21.1, -11.8, 8.6
- COC(=O)CN=CCCN + O → CO + NCCC=NCC(=O)O: 5.2, 3.8, -2.8
- COC(=O)CN=CCCc1ccccc1 + O → CO + O=C(O)CN=CCCc1ccccc1: 3.8, 3.0, -2.2
- COC(=O)CN=CCCc1ccccc1 + ClCl → COC(=O)CN=CCCc1ccc(Cl)cc1 + Cl: -28.9, -28.6, 20.9
- COC(=O)CN=CCCc1ccccc1 + O[N+](=O)[O-] → COC(=O)CN=CCCc1ccc([N+](=O)[O-])cc1 + O: -31.6, -29.3, 21.5
- COC(=O)CN=CCCc1ccccc1 + O[N+](=O)[O-] → COC(=O)CN=CCCc1cccc([N+](=O)[O-])c1 + O: -31.4, -29.1, 21.4